## Computed deprotonation enthalpy by substituent (isolated molecules, 298.15 K, machine-learned potential, ±0.02 eV)

substituent	molecule	product	deprotonation enthalpy (eV)
nitro	O=[N+]([O-])c1cc(C2CC2)n[nH]1	O=[N+]([O-])c1cc(C2CC2)n[n-]1	14.411
cyano	N#Cc1cc(C2CC2)n[nH]1	N#Cc1cc(C2CC2)n[n-]1	14.486
bromo	Brc1cc(C2CC2)n[nH]1	Brc1cc(C2CC2)n[n-]1	14.844
chloro	Clc1cc(C2CC2)n[nH]1	Clc1cc(C2CC2)n[n-]1	14.877
methoxycarbonyl	COC(=O)c1cc(C2CC2)n[nH]1	COC(=O)c1cc(C2CC2)n[n-]1	14.982
ethynyl	C#Cc1cc(C2CC2)n[nH]1	C#Cc1cc(C2CC2)n[n-]1	14.992
methylthio	CSc1cc(C2CC2)n[nH]1	CSc1cc(C2CC2)n[n-]1	15.058
isopropyl	CC(C)c1cc(C2CC2)n[nH]1	CC(C)c1cc(C2CC2)n[n-]1	15.307